**Tautomers (calculated, gas phase, 298.15 K, ±2 kJ/mol)**

tautomer A: tautomer B, ΔH (A to B) (kJ/mol), ΔG (A to B) (kJ/mol)
- NCc1ccnc(Cc2ccccc2)c1: NCC1=CC(=Cc2ccccc2)NC=C1, 70.5, 70.9
- O=[N+]([O-])C1CCCCC1F: [O-][N+](O)=C1CCCCC1F, 54.9, 53.9
- CCC1CCN(CN)C(=O)C1: CCC1C=C(O)N(CN)CC1, 95.6, 99.1